## Calculated reaction enthalpies from bond strengths (isolated molecules, 298.15 K, bond dissociation enthalpies in kJ/mol, ±2 kJ/mol)

CC(=O)NN1CC(N(C)C)CC1=O + chloromethane, CCl → trimethylamine, CN(C)C + CC(=O)NN1CC(Cl)CC1=O
Broken: N-C in CC(=O)NN1CC(N(C)C)CC1=O 329.2, C-Cl in chloromethane, CCl 349.7
Formed: N-C in trimethylamine, CN(C)C 329.9, C-Cl in CC(=O)NN1CC(Cl)CC1=O 346.2
ΔH = 678.9 - 676.1 = 2.8 kJ/mol

CC(=O)NN1CC(S)CC1=O + chlorine, ClCl → CC(=O)NN1C(=O)CC(S)C1Cl + hydrogen chloride, Cl
Broken: C-H in CC(=O)NN1CC(S)CC1=O 386.6, Cl-Cl in chlorine, ClCl 242.0
Formed: C-Cl in CC(=O)NN1C(=O)CC(S)C1Cl 336.0, H-Cl in hydrogen chloride, Cl 431.1
ΔH = 628.6 - 767.1 = -138.5 kJ/mol

CC(=O)NN1CCCC1=O + water, O → CC(=O)NN1CC(O)CC1=O + hydrogen, [H][H]
Broken: C-H in CC(=O)NN1CCCC1=O 413.3, O-H in water, O 496.4
Formed: C-O in CC(=O)NN1CC(O)CC1=O 394.1, H-H in hydrogen, [H][H] 435.4
ΔH = 909.7 - 829.5 = 80.2 kJ/mol

CC(=O)OC1CC(=O)N(C2CC2)C1 + methane, C → methylcyclopropane, CC1CC1 + CC(=O)OC1CNC(=O)C1
Broken: C-N in CC(=O)OC1CC(=O)N(C2CC2)C1 432.4, C-H in methane, C 438.0
Formed: C-C in methylcyclopropane, CC1CC1 412.3, N-H in CC(=O)OC1CNC(=O)C1 453.2
ΔH = 870.4 - 865.5 = 4.9 kJ/mol